House of single atoms of H, Na and O, Na6H4O5, calculated

Start (Å):
O -1.82 -0.03 -0.02
O -0.21 -0.06 -0.07
Na 1.43 -0.02 -0.01
Na 3.03 0.08 0.01
O 3.42 1.17 -0.03
Na 3.46 2.76 0.03
H 3.50 4.45 0.08
O 2.54 5.62 0.10
Na 1.28 6.77 -0.02
Na 0.19 8.03 0.01
Na -0.98 7.26 -0.02
O -2.01 5.95 -0.05
H -3.33 4.78 0.03
H -3.53 3.22 -0.07
H -3.45 1.61 0.02

Relaxed: Na5H2O5, H2 and Na
Energy released: 1115 kcal/mol, ±2%

Relaxed positions (Å):
O -1.51 1.30 -0.36
O -0.90 2.48 -0.54
Na 0.70 0.90 -0.31
Na 3.91 -0.63 -0.23
O 2.80 1.03 -0.27
Na 3.07 3.12 -0.24
H 2.52 5.85 -0.32
O 2.05 5.02 -0.31
Na -0.07 4.58 -0.42
Na -0.43 9.94 -0.21
Na -3.27 6.96 -0.38
O -2.16 5.29 -0.43
H -2.42 4.37 -0.48
H -0.09 0.62 2.47
H -0.67 0.77 2.03

Heated to 2200 K, 1.5 ps at each temperature: Na6H2O5 and H2